## Calculated heats of reaction (isolated molecules, 298.15 K, machine-learned potential, ±0.04 eV)

| reaction | type | ΔH (eV) |
| --- | --- | --- |
| C=CC(OCC=CC#CC)c1ccc(Cl)cc1 + ClCl → C=CC(OCC=CC#CCCl)c1ccc(Cl)cc1 + Cl | chlorination of a saturated carbon | -1.097 |
| C=CC(OCC=CC#CC)c1ccc(Cl)cc1 + BrBr → C=CC(OCC(Br)C(Br)C#CC)c1ccc(Cl)cc1 | addition of bromine to the C=C bond | -1.003 |
| C=CC(OCC=CC#CC)c1ccc(Cl)cc1 + BrBr → CC#CC=CCOC(c1ccc(Cl)cc1)C(Br)CBr | addition of bromine to the C=C bond | -1.281 |
| C=CC(OCC=CC#CC)c1ccc(Cl)cc1 + ClCl → C=CC(OCC=CC#CC)c1ccc(Cl)cc1Cl + Cl | chlorination of the aromatic ring | -1.278 |
| C=CC(OCC=CC#N)Oc1ccccc1 + O → C=CC(OCC(O)CC#N)Oc1ccccc1 | addition of water to the C=C bond | -0.521 |
| C=CC(OCC=CC#N)Oc1ccccc1 + BrBr → N#CC=CCOC(Oc1ccccc1)C(Br)CBr | addition of bromine to the C=C bond | -1.167 |
| C=CC(OCC=CC#N)Oc1ccccc1 + O → C=CC(OCC=CC(N)=O)Oc1ccccc1 | addition of water to the C≡N bond | -0.774 |
| C=CC(OCC=CC#N)Oc1ccccc1 + C → C=CCOC(C=C)Oc1ccccc1 + CC#N | exchange of groups with methane | 0.190 |
| C=CC(OCC=CC#N)c1ccc(OC)cc1 + [H][H] → C=CC(OCCCC#N)c1ccc(OC)cc1 | hydrogenation of the C=C bond | -1.310 |
| C=CC(OCC=CC#N)c1ccc(OC)cc1 + O[N+](=O)[O-] → C=CC(OCC=CC#N)c1ccc(OC)c([N+](=O)[O-])c1 + O | nitration of the aromatic ring with nitric acid | -1.031 |
| C=CC(OCC=CC#N)c1ccc(OC)cc1 + ClCl → C=CC(OCC=CC#N)c1ccc(OC)c(Cl)c1 + Cl | chlorination of the aromatic ring | -1.161 |
| C=CC(OCC=CC#N)c1ccc(OC)cc1 + C=CC=C → COc1ccc(C(OCC=CC#N)C2CC=CCC2)cc1 | Diels-Alder reaction with 1,3-butadiene | -1.795 |
| C=CC(OCC=CC#N)c1ccco1 + O[N+](=O)[O-] → C=CC(OCC=CC#N)c1ccc([N+](=O)[O-])o1 + O | nitration of the aromatic ring with nitric acid | -1.072 |
| C=CC(OCC=CC#N)c1ccco1 + Br → C=CC(OCC(Br)CC#N)c1ccco1 | addition of hydrogen bromide to the C=C bond | -0.693 |
| C=CC(OCC=CC#N)c1ccco1 + [H][H] → C=CC(OCCCC#N)c1ccco1 | hydrogenation of the C=C bond | -1.272 |
| C=CC(OCC=CC#N)c1ccco1 + C → C=CCOC(C=C)c1ccco1 + CC#N | exchange of groups with methane | 0.200 |